Computed enthalpies of isomers (isolated molecules, 298.15 K)

**C13H16O4 (±0.3 kcal/mol)**

| isomer | enthalpy above the lowest of these (kcal/mol) |
| --- | --- |
| COC[C@@H]1COC(=O)[C@H]1c1ccc(OC)cc1 | 0.0 |
| COC[C@@H]1COC(=O)[C@@H]1c1ccc(OC)cc1 | 1.0 |

**C5H12N2 (±0.17 kcal/mol)**

| isomer | enthalpy above the lowest of these (kcal/mol) |
| --- | --- |
| C/N=C(\C)N(C)C | 0.0 |
| C/N=C(/C)N(C)C | 4.7 |

**C11H11FOS (±0.6 kcal/mol)**

| isomer | enthalpy above the lowest of these (kcal/mol) |
| --- | --- |
| O=C1[C@H](S)CC[C@@H]1c1ccc(F)cc1 | 0.0 |
| CSCC(=O)/C=C/c1ccc(F)cc1 | 13.2 |
| C=CO[C@@H](S)/C=C/c1ccc(F)cc1 | 35.6 |
| C=C[C@@H](O/C=C\S)c1ccc(F)cc1 | 38.5 |
| C#Cc1cc(CCO)c(F)c(SC)c1 | 44.3 |

**C6H12N2O2 (±0.5 kcal/mol)**

| isomer | enthalpy above the lowest of these (kcal/mol) |
| --- | --- |
| NC(=O)C[C@@](N)(O)C1CC1 | 0.0 |
| CN1CCO[C@@H](C(N)=O)C1 | 3.7 |
| O=CN1CCN(CO)CC1 | 8.5 |
| C=CCOC(=O)[C@@H](N)CN | 15.6 |
| NCN[C@@H](C(=O)O)C1CC1 | 16.3 |
| O/N=C/[C@@H]1CCC[C@H](O)N1 | 38.3 |
| CONC(=O)NC1CCC1 | 48.2 |
| N[C@@H](CC1CCC1)[N+](=O)[O-] | 75.2 |

**C10H17N3O (±0.6 kcal/mol)**

| isomer | enthalpy above the lowest of these (kcal/mol) |
| --- | --- |
| CN(C)[C@@H]1CC[C@@H](C#N)C[C@@H]1C(N)=O | 0.0 |
| CCc1ncnc(C(C)(C)CCO)n1 | 0.5 |
| CN(C)[C@@](N)(O)Cc1ccc(N)cc1 | 5.8 |
| C[C@@H]1CC[C@@H](CNc2ccon2)CN1 | 41.0 |

**C4H8O2S (±0.17 kcal/mol)**

| isomer | enthalpy above the lowest of these (kcal/mol) |
| --- | --- |
| C/C=C/S(C)(=O)=O | 0.0 |
| C/C=C\S(C)(=O)=O | 2.8 |